## Conformers of O=[N+]([O-])[C@H]1C[C@@H]2CCC[C@H](OCc3ccncc3)[C@]21Cl, computed (isolated molecules, atoms numbered as in the SMILES, hydrogens last, machine-learned potential, ±0.1 kcal/mol)

conformer	shape	ΔE (kcal/mol)
1	O1-N2-C4-C5 84°; C9-C10-O11-C12 159°; C10-O11-C12-C13 87°; O11-C12-C13-C14 -141°; C5 on C6 equatorial; O11 on C10 equatorial; Cl20 on C19 axial; C4 on C19 equatorial	0.00
2	O1-N2-C4-C5 -37°; C9-C10-O11-C12 159°; C10-O11-C12-C13 -69°; O11-C12-C13-C14 -50°; C5 on C6 equatorial; O11 on C10 equatorial; Cl20 on C19 axial; C4 on C19 equatorial	0.60
3	O1-N2-C4-C5 151°; C9-C10-O11-C12 175°; C10-O11-C12-C13 -173°; O11-C12-C13-C14 -6°; C5 on C6 equatorial; O11 on C10 equatorial; Cl20 on C19 axial; C4 on C19 equatorial	1.11
4	O1-N2-C4-C5 -34°; C9-C10-O11-C12 72°; C10-O11-C12-C13 64°; O11-C12-C13-C14 -138°; C5 on C6 equatorial; O11 on C10 equatorial; Cl20 on C19 axial; C4 on C19 equatorial	1.88